Computed reaction thermochemistry (isolated molecules, 298.15 K, ±0.9 kcal/mol)

reaction: type | heat of reaction (kcal/mol) | Gibbs energy of reaction (kcal/mol) | log10 K
CN(C)c1cc([N+](=O)[O-])nc(S(C)(=O)=O)c1 + chlorine (ClCl) ⇌ CN(CCl)c1cc([N+](=O)[O-])nc(S(C)(=O)=O)c1 + hydrogen chloride (Cl): chlorination of a saturated carbon | -30.1 | -28.6 | 20.9
CN(C)c1cc([N+](=O)[O-])nc(S(C)(=O)=O)c1 + chlorine (ClCl) ⇌ CN(C)c1cc([N+](=O)[O-])nc(S(C)(=O)=O)c1Cl + hydrogen chloride (Cl): chlorination of the aromatic ring | -18.8 | -17.1 | 12.5
CN(C)c1cc([N+](=O)[O-])nc(S(C)(=O)=O)c1 + chlorine (ClCl) ⇌ CN(C)c1cc(S(C)(=O)=O)nc([N+](=O)[O-])c1Cl + hydrogen chloride (Cl): chlorination of the aromatic ring | -17.9 | -16.9 | 12.4
CN(C)c1cc([N+](=O)[O-])nc(S(C)(=O)=O)c1 + chlorine (ClCl) ⇌ CN(C)c1cc([N+](=O)[O-])nc(S(=O)(=O)CCl)c1 + hydrogen chloride (Cl): chlorination of a saturated carbon | -23.1 | -22.2 | 16.3